Computed enthalpies of isomers (gas phase, 298.15 K):

**C20H27NO2S (±0.04 eV)**

| isomer | enthalpy above the lowest of these (eV) |
| --- | --- |
| CC(C)c1ccc2cccc(NS(=O)(=O)C3CCCCCC3)c2c1 | 0.000 |
| O=C(N[C@@H]1CO[C@H]2CCSC[C@H]21)c1ccc2c(c1)CCCCCC2 | 0.062 |
| C[C@@H](c1csc2cc(COC(=O)C3CCCCC3)ccc12)N(C)C | 0.094 |
| CC(=O)c1ccc(/N=C/[C@@H]2C[C@H]3[C@H](CO2)SC[C@@H]3C(C)(C)C)cc1 | 0.856 |
| O=C(c1ccccc1)[C@@H]1CC[C@@H]2CCC[C@H]3NCOC[C@@]23CSC1 | 0.869 |
| CC(C)(C)[C@@H]1C[C@@H]2C[C@@H]2C[C@]1(S)CC(=O)c1cccc(/C=N/O)c1 | 2.921 |

**C14H23ClN4S2 (±0.013 eV)**

| isomer | enthalpy above the lowest of these (eV) |
| --- | --- |
| CSc1cc([C@@H](N)N[C@H](CCN)N2CCCS2)ccc1Cl | 0.000 |
| CSc1cc([C@@H](N)N[C@@H](CCN)N2CCCS2)ccc1Cl | 0.032 |

**C5H11N2OP (±0.018 eV)**

| isomer | enthalpy above the lowest of these (eV) |
| --- | --- |
| CP(C)CC(=N)C(N)=O | 0.000 |
| CP(C)[C@@](N)(O)CC#N | 0.614 |
| CP(C)C[C@@](N)(O)C#N | 0.667 |
| CP(C)[N@@]1C[C@@H]1C(N)=O | 0.672 |
| CP(C)[C@@](N)(C#N)CO | 0.869 |

**C12H13F4NO (±0.03 eV)**

| isomer | enthalpy above the lowest of these (eV) |
| --- | --- |
| NC[C@@H]1[C@H](F)Cc2ccccc2[C@H]1OC(F)(F)F | 0.000 |
| CN(CCF)C(=O)Cc1ccc(C(F)(F)F)cc1 | 0.119 |

**C6H6N2O3S (±0.02 eV)**

| isomer | enthalpy above the lowest of these (eV) |
| --- | --- |
| COC(=O)c1csc(C(N)=O)n1 | 0.000 |
| CC(=O)COC(=O)c1csnn1 | 1.697 |
| CS(=O)(=O)c1ccc(C=O)nn1 | 2.690 |

**C15H19BrN4 (±0.04 eV)**

| isomer | enthalpy above the lowest of these (eV) |
| --- | --- |
| C[C@@H]1[C@H](Br)CCCC[C@@H]1Nc1ncc2cccnc2n1 | 0.000 |
| N#C[C@@H]1CC[C@@H]2C[C@@H](CCCc3ncnnc3Br)[C@@H]2C1 | 2.487 |

**C6H10O3S (±0.009 eV)**

| isomer | enthalpy above the lowest of these (eV) |
| --- | --- |
| C=C[C@@H](O/C=C\O)[S@@](C)=O | 0.000 |
| C=C[C@@H](O/C=C\O)[S@](C)=O | 0.064 |
| C=C[C@@H](O/C=C/O)[S@](C)=O | 0.241 |
| C=C[C@@H](O/C=C/O)[S@@](C)=O | 0.289 |

**C10H13NO2Si (±0.01 eV)**

| isomer | enthalpy above the lowest of these (eV) |
| --- | --- |
| N#Cc1ccc([C@@H](O)[C@H](O)C[SiH3])cc1 | 0.000 |
| N#Cc1ccc([C@@H](O)[C@@H](O)C[SiH3])cc1 | 0.041 |